Electron affinities of radicals, calculated (gas phase, 298.15 K, machine-learned potential, ±0.5 kcal/mol):

radical: anion, electron affinity (kcal/mol)
CC(C)C1CC(C[NH])OC1=O: CC(C)C1CC(C[NH-])OC1=O, 31.3
CC(C)[C]1CC(Cc2ccccc2)OC1=O: CC(C)[C-]1CC(Cc2ccccc2)OC1=O, 38.2
CC(C)[C]1CC(CN)OC1=O: CC(C)[C-]1CC(CN)OC1=O, 38.9
CC(C)[C]1CC(CO)OC1=O: CC(C)[C-]1CC(CO)OC1=O, 42.6
CC(C)[C]1CC(Cl)OC1=O: CC(C)[C-]1CC(Cl)OC1=O, 48.1
CC(C)C1CC(C[O])OC1=O: CC(C)C1CC(C[O-])OC1=O, 58.6